Computed conformers (gas phase, atoms numbered as in the SMILES, hydrogens last, machine-learned potential, ±0.1 kcal/mol):

c1ccc(-c2cc([C@H]3CO3)[nH]n2)cc1:

conformer	shape	ΔE (kcal/mol)
1	C3-C4-C5-C6 4°; C6-C7-C8-C9 120°	0.00
2	C3-C4-C5-C6 167°; C6-C7-C8-C9 -50°	1.99

N#C[C@H]1CO[C@@H](N)C1:

conformer	shape	ΔE (kcal/mol)
1	O5-C6-N7-H13 61°	0.00
2	O5-C6-N7-H13 59°	0.14
3	O5-C6-N7-H13 -70°	1.67
4	O5-C6-N7-H13 -68°	1.70
5	O5-C6-N7-H13 -167°	3.94

COC(=O)CCCC(C)(C)C:

conformer	shape	ΔE (kcal/mol)
1	C1-O2-C3-O4 1°; O2-C3-C5-C6 -165°; C3-C5-C6-C7 71°; C5-C6-C7-C8 -179°; C6-C7-C8-C9 62°	0.00
2	C1-O2-C3-O4 0°; O2-C3-C5-C6 179°; C3-C5-C6-C7 180°; C5-C6-C7-C8 -180°; C6-C7-C8-C9 61°	0.22
3	C1-O2-C3-O4 0°; O2-C3-C5-C6 -55°; C3-C5-C6-C7 -60°; C5-C6-C7-C8 178°; C6-C7-C8-C9 -62°	0.59
4	C1-O2-C3-O4 0°; O2-C3-C5-C6 -84°; C3-C5-C6-C7 -179°; C5-C6-C7-C8 -180°; C6-C7-C8-C9 61°	0.80
5	C1-O2-C3-O4 -1°; O2-C3-C5-C6 167°; C3-C5-C6-C7 -70°; C5-C6-C7-C8 -96°; C6-C7-C8-C9 55°	2.06

NCCC=C=CS:

conformer	shape	ΔE (kcal/mol)
1	H8-N1-C2-C3 -61°; N1-C2-C3-C4 66°; C2-C3-C4-C5 8°; C5-C6-S7-H16 141°	0.00
2	H8-N1-C2-C3 61°; N1-C2-C3-C4 64°; C2-C3-C4-C5 -108°; C5-C6-S7-H16 3°	0.40
3	H8-N1-C2-C3 -172°; N1-C2-C3-C4 64°; C2-C3-C4-C5 126°; C5-C6-S7-H16 -1°	0.84
4	H8-N1-C2-C3 -65°; N1-C2-C3-C4 -176°; C2-C3-C4-C5 -115°; C5-C6-S7-H16 1°	1.02
5	H8-N1-C2-C3 71°; N1-C2-C3-C4 63°; C2-C3-C4-C5 126°; C5-C6-S7-H16 145°	1.17